Computed proton affinities (gas phase, 298.15 K, machine-learned potential, ±0.02 eV):

BrC1CCCCN1:

{"ion_formed": "BrC1CCCC[NH2+]1", "atom": "N", "proton_affinity_ev": 9.327}

O=C(O)C1CCN([N+](=O)[O-])C1:

{"ion_formed": "O=C(O)C1CC[NH+]([N+](=O)[O-])C1", "atom": "N", "proton_affinity_ev": 8.693}
{"ion_formed": "O=[N+]([O-])N1CCC(C(O)=[OH+])C1", "atom": "O", "proton_affinity_ev": 8.525}

CC(=O)NCOC(=O)OCC=O:

{"ion_formed": "CC(=[OH+])NCOC(=O)OCC=O", "atom": "O", "proton_affinity_ev": 9.219}
{"ion_formed": "CC(=O)NCOC(=O)OCC=[OH+]", "atom": "O", "proton_affinity_ev": 8.912}

C=CC1CCCC(CN)N1:

{"ion_formed": "C=CC1CCCC(CN)[NH2+]1", "atom": "N", "proton_affinity_ev": 10.254}
{"ion_formed": "C=CC1CCCC(C[NH3+])N1", "atom": "N", "proton_affinity_ev": 9.866}